Calculated bonds broken and formed (gas phase, 298.15 K, bond dissociation enthalpies in kJ/mol, machine-learned potential, ±3 kJ/mol):

C=CCC(=O)ON=Cc1ccc(N)cc1 + ClCl → C=CCC(=O)ON=Cc1ccc(N)cc1Cl + Cl; broken C-H in C=CCC(=O)ON=Cc1ccc(N)cc1 472.7, Cl-Cl in ClCl 242.0; formed C-Cl in C=CCC(=O)ON=Cc1ccc(N)cc1Cl 402.9, H-Cl in Cl 431.1; ΔH 714.7 - 834.0 = -119.3 kJ/mol